Tautomeric equilibria (computed, gas phase, 298.15 K, ±0.3 to 0.7 kcal/mol)

tautomer A	tautomer B	ΔH (A to B) (kcal/mol)	ΔG (A to B) (kcal/mol)
C=C(COC=C[N+](=O)[O-])C(N)=O	C=C(COC=C=[N+]([O-])O)C(=N)O	50.4	50.4
C=C(COC=C[N+](=O)[O-])C(N)=O	C=C(COC=C[N+](=O)[O-])C(=N)O	13.6	14.0
C=C(COC=C[N+](=O)[O-])C(N)=O	C=C(COC=C=[N+]([O-])O)C(N)=O	38.5	38.8
CC(=O)C(CO)Cc1cccs1	C=C(O)C(CO)Cc1cccs1	13.0	13.3
CC(=O)C(CO)Cc1cccs1	CC(O)=C(CO)Cc1cccs1	11.7	11.5
CN(C)c1ccc(S)cn1	CN(C)C1=NCC(=S)C=C1	22.7	23.5
CSC1CCN(S)C(=O)C1	CSC1C=C(O)N(S)CC1	16.4	17.1
CC(=O)OCC(=O)c1cccc([N+](=O)[O-])c1	CC(=O)OC=C(O)c1cccc([N+](=O)[O-])c1	8.2	7.7
CC(=O)OCC(=O)c1cccc([N+](=O)[O-])c1	C=C(O)OCC(=O)c1cccc([N+](=O)[O-])c1	27.6	28.2
CC(=O)OCC(=O)c1cccc([N+](=O)[O-])c1	C=C(O)OC=C(O)c1cccc([N+](=O)[O-])c1	34.0	34.1
C#Cc1c[nH]c(C(C)C)n1	C#CC1=CNC(=C(C)C)N1	26.8	25.1
C#Cc1c[nH]c(C(C)C)n1	C#Cc1cnc(C(C)C)[nH]1	-0.8	-0.8
CC(=O)NC1CC([N+](=O)[O-])CCC1=O	CC(O)=NC1CC([N+](=O)[O-])CCC1=O	13.3	14.7
CC(=O)NC1CC([N+](=O)[O-])CCC1=O	CC(=O)NC1CC(=[N+]([O-])O)CC=C1O	17.1	18.3
CC(=O)NC1CC([N+](=O)[O-])CCC1=O	CC(=O)NC1CC([N+](=O)[O-])CC=C1O	6.7	8.1
CC(=O)NC1CC([N+](=O)[O-])CCC1=O	CC(O)=NC1=C(O)CCC([N+](=O)[O-])C1	15.3	16.8
O=C(NC(CO)C(=O)O)c1ccccc1	O=C(O)C(CO)N=C(O)c1ccccc1	17.5	16.4
O=C(NC(CO)C(=O)O)c1ccccc1	O=C(NC(CO)=C(O)O)c1ccccc1	21.0	20.4
O=C(NC(CO)C(=O)O)c1ccccc1	OCC(N=C(O)c1ccccc1)=C(O)O	30.5	30.1
N#CC1COC1=O	N#CC1=C(O)OC1	23.1	23.0
O=C(O)c1ccc(C2CC2)s1	O=C(O)C1C=CC(=C2CC2)S1	29.1	28.4
COC(=O)C(N)C(=O)OCC(=O)O	COC(O)C(=N)C(=O)OC=C(O)O	48.1	47.8
COC(=O)C(N)C(=O)OCC(=O)O	COC(O)=C(N)C(=O)OC=C(O)O	36.6	36.4
COC(=O)C(N)C(=O)OCC(=O)O	COC(=O)C(N)C(=O)OC=C(O)O	25.5	25.8
COC(=O)C(N)C(=O)OCC(=O)O	COC(=O)C(=N)C(O)OC=C(O)O	41.1	41.8